Tautomeric equilibria, calculated (gas phase, 298.15 K, ±1.7 to 4 kJ/mol)

| tautomer A | tautomer B | ΔH (A to B) (kJ/mol) | ΔG (A to B) (kJ/mol) |
| --- | --- | --- | --- |
| c1cnc2cc(CNc3nnc4ccccc4n3)nnc2c1 | c1cnc2cc(CN=c3nnc4ccccc4[nH]3)nnc2c1 | 59.0 | 59.9 |
| c1cnc2cc(CNc3nnc4ccccc4n3)nnc2c1 | c1cnc2cc(CN=c3nc4ccccc4n[nH]3)nnc2c1 | 79.7 | 80.6 |
| c1cnc2cc[nH]c2c1 | c1c[nH]c2ccnc-2c1 | 51.7 | 52.3 |
| c1cnc2n[nH]nc2c1 | c1cnc2[nH]nnc2c1 | -10.6 | -11.1 |
| c1cnc2n[nH]nc2c1 | c1cnc2nn[nH]c2c1 | 2.9 | 2.2 |
| c1cnc2n[nH]nc2c1 | c1c[nH]c2nnnc-2c1 | 49.4 | 48.7 |
| c1cnc2nc[nH]c2c1 | c1cnc2[nH]cnc2c1 | -15.7 | -15.5 |
| c1cnc2nc[nH]c2c1 | c1c[nH]c2ncnc-2c1 | 25.9 | 26.4 |